## Bonds broken and formed, computed (isolated molecules, 298.15 K, bond dissociation enthalpies in kcal/mol, ±0.6 kcal/mol)

CNC(=O)NCN(C)C + OO (hydrogen peroxide) -> O (water) + CN(C)CNC(=O)NCO: ΔH -71.2 kcal/mol
  broken: H-C in CNC(=O)NCN(C)C 91.6, O-O in OO (hydrogen peroxide) 50.1
  formed: H-O in O (water) 118.6, C-O in CN(C)CNC(=O)NCO 94.3

COC(=O)CNC(=O)NCC#N + [H][H] (hydrogen) -> N#CCNC(=O)NCC(=O)O + C (methane): ΔH -22.1 kcal/mol
  broken: O-C in COC(=O)CNC(=O)NCC#N 90.1, H-H in [H][H] (hydrogen) 104.1
  formed: O-H in N#CCNC(=O)NCC(=O)O 111.6, C-H in C (methane) 104.7

COC(=O)CNC(=O)NCC(C)C + [H][H] (hydrogen) -> CC(C)CN + COC(=O)CNC=O: ΔH 4.4 kcal/mol
  broken: N-C in COC(=O)CNC(=O)NCC(C)C 94.3, H-H in [H][H] (hydrogen) 104.1
  formed: N-H in CC(C)CN 99.1, C-H in COC(=O)CNC=O 94.9

COC(=O)CNC(=O)NCC(N)=O + N (ammonia) -> NCC(N)=O + COC(=O)CNC(N)=O: ΔH 4.7 kcal/mol
  broken: C-N in COC(=O)CNC(=O)NCC(N)=O 89.9, N-H in N (ammonia) 107.2
  formed: C-N in NCC(N)=O 84.2, N-H in COC(=O)CNC(N)=O 108.2

COC(=O)CNC(=O)NCC=O + F (hydrogen fluoride) -> COC(=O)CNC(=O)NCF + C=O (formaldehyde): ΔH 15.4 kcal/mol
  broken: C-C in COC(=O)CNC(=O)NCC=O 77.8, F-H in F (hydrogen fluoride) 136.3
  formed: C-F in COC(=O)CNC(=O)NCF 110.6, C-H in C=O (formaldehyde) 88.1

COC(=O)CNC(=O)NCCO + F (hydrogen fluoride) -> COC(=O)CNC(=O)NCF + CO (methanol): ΔH 11.2 kcal/mol
  broken: C-C in COC(=O)CNC(=O)NCCO 81.5, F-H in F (hydrogen fluoride) 136.3
  formed: C-F in COC(=O)CNC(=O)NCF 110.6, C-H in CO (methanol) 96.0